Bond lengths and angles, calculated (gas phase, atoms numbered as in the SMILES, hydrogens last)

CN(CCO)[C@H]1COC[C@H]2COCC[C@@H]21

| bond | length (Å) |
| --- | --- |
| C1-N2 | 1.456 |
| N2-C3 | 1.460 |
| C3-C4 | 1.520 |
| C4-O5 | 1.411 |
| N2-C6 | 1.463 |
| C6-C7 | 1.532 |
| C7-O8 | 1.416 |
| O8-C9 | 1.417 |
| C9-C10 | 1.517 |
| C10-C11 | 1.519 |
| C11-O12 | 1.414 |
| O12-C13 | 1.418 |
| C13-C14 | 1.520 |
| C14-C15 | 1.521 |
| C15-C6 | 1.524 |
| C15-C10 | 1.529 |

| angle | value (degrees) |
| --- | --- |
| C1-N2-C3 | 111.5 |
| C1-N2-C6 | 114.9 |
| C3-N2-C6 | 113.2 |
| N2-C3-C4 | 109.9 |
| C3-C4-O5 | 110.2 |
| N2-C6-C7 | 114.6 |
| N2-C6-C15 | 112.8 |
| C7-C6-C15 | 108.7 |
| C6-C7-O8 | 111.4 |
| C7-O8-C9 | 111.6 |
| O8-C9-C10 | 111.1 |
| C9-C10-C11 | 112.9 |
| C9-C10-C15 | 109.8 |
| C11-C10-C15 | 109.5 |

CN(CCO)CCc1ccn[nH]1

| bond | length (Å) |
| --- | --- |
| C1-N2 | 1.453 |
| N2-C3 | 1.459 |
| C3-C4 | 1.516 |
| C4-O5 | 1.420 |
| N2-C6 | 1.463 |
| C6-C7 | 1.530 |
| C7-C8 | 1.492 |
| C8:C9 | 1.382 |
| C9:C10 | 1.408 |
| C10:N11 | 1.331 |
| N11:N12 | 1.345 |
| N12:C8 | 1.349 |

| angle | value (degrees) |
| --- | --- |
| C1-N2-C3 | 111.7 |
| C1-N2-C6 | 110.8 |
| C3-N2-C6 | 112.5 |
| N2-C3-C4 | 112.1 |
| C3-C4-O5 | 108.4 |
| N2-C6-C7 | 111.6 |
| C6-C7-C8 | 110.6 |
| C7-C8-C9 | 132.6 |
| C7-C8-N12 | 121.2 |
| C9-C8-N12 | 105.9 |
| C8-C9-C10 | 104.7 |
| C9-C10-N11 | 111.7 |
| C10-N11-N12 | 104.1 |
| N11-N12-C8 | 113.5 |